Computed bond dissociation enthalpies of CC(CCN(C)C)C1CC1 (isolated molecules, 298.15 K, from a machine-learned potential, ±0.5 kcal/mol):

| bond | radicals formed | bond dissociation enthalpy (kcal/mol) |
| --- | --- | --- |
| C-C | [CH3] (methyl radical) + CN(C)CC[CH]C1CC1 | 87.7 |
| C-C | C[CH]C1CC1 + [CH2]CN(C)C | 86.7 |
| C-C | [CH2]C(C)C1CC1 + [CH2]N(C)C | 81.7 |
| C-N | [CH2]CC(C)C1CC1 + C[N]C | 79.7 |
| C-N | C[N]CCC(C)C1CC1 + [CH3] (methyl radical) | 78.7 |
| C-C | C[CH]CCN(C)C + [CH]1CC1 | 98.0 |
| C-H | [CH2]C(CCN(C)C)C1CC1 + [H] (hydrogen atom) | 101.6 |
| C-H | C[C](CCN(C)C)C1CC1 + [H] (hydrogen atom) | 97.1 |
| C-H | CC([CH]CN(C)C)C1CC1 + [H] (hydrogen atom) | 98.6 |
| C-H | CC(C[CH]N(C)C)C1CC1 + [H] (hydrogen atom) | 92.3 |
| C-H | [CH2]N(C)CCC(C)C1CC1 + [H] (hydrogen atom) | 92.9 |
| C-H | CC(CCN(C)C)[C]1CC1 + [H] (hydrogen atom) | 106.3 |
| C-H | CC(CCN(C)C)C1[CH]C1 + [H] (hydrogen atom) | 109.5 |